**Electron affinities of radicals, calculated (gas phase, 298.15 K, from a machine-learned potential, ±0.4 kcal/mol)**

radical: anion, electron affinity (kcal/mol)
CC(=O)[C]1C=N1: CC(=O)[C-]1C=N1, 32.8
CC(=O)[CH]C1C=N1: CC(=O)[CH-]C1C=N1, 44.8
[CH2]C(=O)C1C=N1: [CH2-]C(=O)C1C=N1, 46.2
[CH2]C(=O)CC1C=N1: [CH2-]C(=O)CC1C=N1, 48.3
[CH2]C(=O)OC1C=N1: [CH2-]C(=O)OC1C=N1, 48.7